# Conformers (calculated, isolated molecules, atoms numbered as in the SMILES, hydrogens last, ±0.1 kcal/mol)

## CN[C@]1(C(F)F)[C@H](OC)CC[C@H](S(C)(=O)=O)C[C@H]1[Si](C)(C)C

conformer	shape	ΔE (kcal/mol)
1	C1-N2-C3-C4 179°; N2-C3-C4-F5 176°; C3-C7-O8-C9 145°; C11-C12-S13-C14 161°; C17-C18-Si19-C20 54°	0.00
2	C1-N2-C3-C4 49°; N2-C3-C4-F5 -176°; C3-C7-O8-C9 140°; C11-C12-S13-C14 -63°; C17-C18-Si19-C20 91°	1.09
3	C1-N2-C3-C4 -60°; N2-C3-C4-F5 -36°; C3-C7-O8-C9 153°; C11-C12-S13-C14 -62°; C17-C18-Si19-C20 -160°	1.75
4	C1-N2-C3-C4 167°; N2-C3-C4-F5 55°; C3-C7-O8-C9 152°; C11-C12-S13-C14 161°; C17-C18-Si19-C20 54°	2.01

## CN[C@]1(C(F)F)[C@H](OC)CC[C@H](S(C)(=O)=O)C[C@@H]1[Si](C)(C)C

conformer	shape	ΔE (kcal/mol)
1	C1-N2-C3-C4 68°; N2-C3-C4-F5 -74°; C3-C7-O8-C9 159°; C11-C12-S13-C14 59°; C17-C18-Si19-C20 -49°	0.00
2	C1-N2-C3-C4 61°; N2-C3-C4-F5 49°; C3-C7-O8-C9 157°; C11-C12-S13-C14 -69°; C17-C18-Si19-C20 -49°	2.89
3	C1-N2-C3-C4 49°; N2-C3-C4-F5 52°; C3-C7-O8-C9 149°; C11-C12-S13-C14 69°; C17-C18-Si19-C20 164°	3.66
4	C1-N2-C3-C4 74°; N2-C3-C4-F5 167°; C3-C7-O8-C9 164°; C11-C12-S13-C14 169°; C17-C18-Si19-C20 -68°	4.87

## CN[C@]1(C(F)F)[C@H](OC)CC[C@@H](S(C)(=O)=O)C[C@H]1[Si](C)(C)C

conformer	shape	ΔE (kcal/mol)
1	C1-N2-C3-C4 -179°; N2-C3-C4-F5 -64°; C3-C7-O8-C9 144°; C11-C12-S13-C14 70°; C17-C18-Si19-C20 175°	0.00
2	C1-N2-C3-C4 38°; N2-C3-C4-F5 172°; C3-C7-O8-C9 155°; C11-C12-S13-C14 -59°; C17-C18-Si19-C20 56°	0.21
3	C1-N2-C3-C4 57°; N2-C3-C4-F5 37°; C3-C7-O8-C9 154°; C11-C12-S13-C14 -58°; C17-C18-Si19-C20 -68°	1.89
4	C1-N2-C3-C4 49°; N2-C3-C4-F5 -77°; C3-C7-O8-C9 97°; C11-C12-S13-C14 70°; C17-C18-Si19-C20 173°	3.05
5	C1-N2-C3-C4 -172°; N2-C3-C4-F5 48°; C3-C7-O8-C9 154°; C11-C12-S13-C14 -164°; C17-C18-Si19-C20 45°	3.85

## CN[C@]1(C(F)F)CC[C@H](Oc2cnsc2)C1

conformer	shape	ΔE (kcal/mol)
1	C1-N2-C3-C4 60°; N2-C3-C4-F5 60°; C8-C9-O10-C11 173°; C9-O10-C11-C12 177°	0.00
2	C1-N2-C3-C4 -176°; N2-C3-C4-F5 -178°; C8-C9-O10-C11 176°; C9-O10-C11-C12 -6°	0.02
3	C1-N2-C3-C4 -84°; N2-C3-C4-F5 69°; C8-C9-O10-C11 171°; C9-O10-C11-C12 177°	0.09
4	C1-N2-C3-C4 -60°; N2-C3-C4-F5 -62°; C8-C9-O10-C11 78°; C9-O10-C11-C12 -179°	0.52
5	C1-N2-C3-C4 55°; N2-C3-C4-F5 -70°; C8-C9-O10-C11 72°; C9-O10-C11-C12 -179°	1.61